Calculated reaction enthalpies from bond strengths (gas phase, 298.15 K, bond dissociation enthalpies in kJ/mol, from a machine-learned potential, ±2 kJ/mol)

C#CC1CCN(C=O)C1 + C -> C#CC1CCN(C)C1 + C=O; broken N-C in C#CC1CCN(C=O)C1 383, C-H in C 438; formed N-C in C#CC1CCN(C)C1 324, C-H in C=O 368; ΔH 821 - 692 = 129 kJ/mol

C#CC1CCN(CC)C1 + C -> CCC + C#CC1CCNC1; broken C-N in C#CC1CCN(CC)C1 325, C-H in C 438; formed C-C in CCC 372, N-H in C#CC1CCNC1 385; ΔH 763 - 757 = 6 kJ/mol

C#CC1CCN(Cl)C1 + [H][H] -> ClN1CCCC1 + C#C; broken C-C in C#CC1CCN(Cl)C1 511, H-H in [H][H] 435; formed C-H in ClN1CCCC1 410, C-H in C#C 557; ΔH 946 - 967 = -21 kJ/mol

C#CC1CCN(F)C1 + CCl -> CC1CCN(F)C1 + C#CCl; broken C-C in C#CC1CCN(F)C1 513, C-Cl in CCl 350; formed C-C in CC1CCN(F)C1 365, C-Cl in C#CCl 459; ΔH 863 - 824 = 39 kJ/mol